Reaction thermochemistry (computed, isolated molecules, 298.15 K, ±0.6 kcal/mol):

reaction                                                     ΔH (kcal/mol)
COOc1ccccc1 + O[N+](=O)[O-] ⇌ COOc1ccc([N+](=O)[O-])cc1 + O  -31.2
C=CCCO[SiH2]CCl + C ⇌ C=C + CCCO[SiH2]CCl                    4.9